Effects of one substituent (computed, gas phase, 298.15 K, machine-learned potential, ±2 kJ/mol)

**Bond dissociation enthalpy**

{"substituent": "4-(trifluoromethyl)phenyl", "molecule": "NC(Br)C(=O)NCc1ccc(C(F)(F)F)cc1", "product": "NC(Br)C(=O)N[CH]c1ccc(C(F)(F)F)cc1 + [H]", "bond_dissociation_enthalpy_kj_per_mol": 348}
{"substituent": "methyl", "molecule": "CCNC(=O)C(N)Br", "product": "C[CH]NC(=O)C(N)Br + [H]", "bond_dissociation_enthalpy_kj_per_mol": 391}
{"substituent": "benzyl", "molecule": "NC(Br)C(=O)NCCc1ccccc1", "product": "NC(Br)C(=O)N[CH]Cc1ccccc1 + [H]", "bond_dissociation_enthalpy_kj_per_mol": 394}
{"substituent": "methylsulfonyl", "molecule": "CS(=O)(=O)CNC(=O)C(N)Br", "product": "CS(=O)(=O)[CH]NC(=O)C(N)Br + [H]", "bond_dissociation_enthalpy_kj_per_mol": 395}
{"substituent": "methoxy", "molecule": "COCNC(=O)C(N)Br", "product": "CO[CH]NC(=O)C(N)Br + [H]", "bond_dissociation_enthalpy_kj_per_mol": 398}

{"substituent": "methoxycarbonyl", "molecule": "COC(=O)Cc1cccc(P(=O)(O)O)c1", "product": "[CH2]C(=O)OC + O=P(O)(O)c1c[c]ccc1", "bond_dissociation_enthalpy_kj_per_mol": 413}
{"substituent": "methoxy", "molecule": "COCc1cccc(P(=O)(O)O)c1", "product": "[CH2]OC + O=P(O)(O)c1c[c]ccc1", "bond_dissociation_enthalpy_kj_per_mol": 416}
{"substituent": "hydroxy", "molecule": "O=P(O)(O)c1cccc(CO)c1", "product": "O=P(O)(O)c1c[c]ccc1 + [CH2]O", "bond_dissociation_enthalpy_kj_per_mol": 416}
{"substituent": "H", "molecule": "Cc1cccc(P(=O)(O)O)c1", "product": "[CH3] + O=P(O)(O)c1c[c]ccc1", "bond_dissociation_enthalpy_kj_per_mol": 434}
{"substituent": "benzyl", "molecule": "O=P(O)(O)c1cccc(CCc2ccccc2)c1", "product": "O=P(O)(O)c1c[c]ccc1 + [CH2]Cc1ccccc1", "bond_dissociation_enthalpy_kj_per_mol": 443}

**Deprotonation enthalpy**

{"substituent": "methylsulfonyl", "molecule": "CSCS(=O)(=O)NCS(C)(=O)=O", "product": "CSCS(=O)(=O)[N-]CS(C)(=O)=O", "deprotonation_enthalpy_kj_per_mol": 1371}
{"substituent": "cyano", "molecule": "CSCS(=O)(=O)NCC#N", "product": "CSCS(=O)(=O)[N-]CC#N", "deprotonation_enthalpy_kj_per_mol": 1388}
{"substituent": "methylthio", "molecule": "CSCNS(=O)(=O)CSC", "product": "CSC[N-]S(=O)(=O)CSC", "deprotonation_enthalpy_kj_per_mol": 1413}
{"substituent": "ethyl", "molecule": "CCCNS(=O)(=O)CSC", "product": "CCC[N-]S(=O)(=O)CSC", "deprotonation_enthalpy_kj_per_mol": 1442}
{"substituent": "methyl", "molecule": "CCNS(=O)(=O)CSC", "product": "CC[N-]S(=O)(=O)CSC", "deprotonation_enthalpy_kj_per_mol": 1443}